**Calculated conformers (gas phase, atoms numbered as in the SMILES, hydrogens last, ±0.4 kJ/mol)**

C(=N\c1nn[nH]n1)/[C@H]1CCCNC1:

| conformer | shape | energy above the lowest (kJ/mol) |
| --- | --- | --- |
| 1 | C1-N2-C3-N4 2°; N2-C1-C8-C9 121°; C1 on C8 equatorial | 0.00 |
| 2 | C1-N2-C3-N4 -6°; N2-C1-C8-C9 -9°; C1 on C8 equatorial | 0.22 |
| 3 | C1-N2-C3-N4 -150°; N2-C1-C8-C9 122°; C1 on C8 equatorial | 4.38 |
| 4 | C1-N2-C3-N4 149°; N2-C1-C8-C9 -9°; C1 on C8 equatorial | 4.53 |
| 5 | C1-N2-C3-N4 12°; N2-C1-C8-C9 110° | 24.53 |

C(=N/c1nn[nH]n1)/c1cccnc1:

| conformer | shape | energy above the lowest (kJ/mol) |
| --- | --- | --- |
| 1 | C1-N2-C3-N4 61°; N2-C1-C8-C9 26° | 0.00 |
| 2 | C1-N2-C3-N4 -112°; N2-C1-C8-C9 30° | 0.10 |
| 3 | C1-N2-C3-N4 -120°; N2-C1-C8-C9 -147° | 2.15 |

C(=N\c1nn[nH]n1)/c1cccnc1:

| conformer | shape | energy above the lowest (kJ/mol) |
| --- | --- | --- |
| 1 | C1-N2-C3-N4 0°; N2-C1-C8-C9 0° | 0.00 |
| 2 | C1-N2-C3-N4 -1°; N2-C1-C8-C9 180° | 3.35 |
| 3 | C1-N2-C3-N4 158°; N2-C1-C8-C9 1° | 5.04 |
| 4 | C1-N2-C3-N4 -158°; N2-C1-C8-C9 180° | 9.16 |

C(=N/c1nn[nH]n1)/c1nccc2nccnc12:

| conformer | shape | energy above the lowest (kJ/mol) |
| --- | --- | --- |
| 1 | C1-N2-C3-N4 -38°; N2-C1-C8-N9 134° | 0.00 |
| 2 | C1-N2-C3-N4 -55°; N2-C1-C8-N9 -36° | 0.62 |
| 3 | C1-N2-C3-N4 -141°; N2-C1-C8-N9 -133° | 3.34 |

C(=N\c1nnc[nH]1)/c1cccc2ccccc12:

| conformer | shape | energy above the lowest (kJ/mol) |
| --- | --- | --- |
| 1 | C1-N2-C3-N4 4°; N2-C1-C8-C9 180° | 0.00 |
| 2 | C1-N2-C3-N4 0°; N2-C1-C8-C9 0° | 0.67 |

C(=N/c1nnco1)/C1CCCC1:

| conformer | shape | energy above the lowest (kJ/mol) |
| --- | --- | --- |
| 1 | C1-N2-C3-N4 36°; N2-C1-C8-C9 -100° | 0.00 |
| 2 | C1-N2-C3-N4 -36°; N2-C1-C8-C9 -145° | 0.10 |
| 3 | C1-N2-C3-N4 -36°; N2-C1-C8-C9 -144° | 0.10 |